## Computed torsional energies (gas phase, the rest relaxed at each angle, atoms numbered as in the SMILES, hydrogens last, ±0.4 kJ/mol)

### O/N=C/c1ccncc1

N2-C3-C4-C5 angle (degrees)  torsional energy (kJ/mol)
0                            0.0
30                           3.5
60                           13.5
90                           20.5
120                          13.6
150                          3.5
180                          0.0
210                          3.5
240                          13.6
270                          20.5
300                          13.5
330                          3.5

### C[C@@H](N)CF

C1-C2-C4-F5 angle (degrees)  torsional energy (kJ/mol)
0                            25.4
30                           16.3
60                           4.6
90                           10.0
120                          18.5
150                          8.3
180                          0.0
210                          13.1
240                          31.1
270                          23.4
300                          11.8
330                          16.5